One bond to hydrogen stretched or pressed, calculated positions (bohr) and forces (hartree/bohr, ±0.00018). Atoms in the order of the SMILES, hydrogens last

| molecule | bond | relaxed length (bohr) | length (bohr) | force on H, away from its neighbour (hartree/bohr) | energy above the relaxed shape (hartree) |
| --- | --- | --- | --- | --- | --- |
| CSC[C@H](CN)CO | C5–H15 | 2.066 | 1.819 | 0.1205 | 0.0131 |

CSC[C@H](CN)CO

atom x y z Fx Fy Fz
C1 -4.237 3.502 -0.301 0.0000 -0.0004 0.0003
S2 -3.521 1.267 2.162 -0.0003 -0.0002 -0.0003
C3 -0.117 1.229 1.968 0.0004 0.0002 -0.0004
C4 1.008 0.378 -0.553 0.0025 -0.0005 0.0005
C5 -0.175 -2.045 -1.576 0.1096 -0.0183 0.0269
N6 0.079 -4.130 0.244 0.0013 -0.0018 0.0018
C7 3.876 0.122 -0.290 0.0002 0.0010 0.0000
O8 4.609 -1.636 1.579 -0.0002 -0.0002 -0.0001
H9 -3.217 5.260 0.011 0.0001 0.0002 0.0000
H10 -3.788 2.754 -2.162 0.0001 0.0001 -0.0002
H11 -6.255 3.876 -0.204 -0.0001 0.0000 -0.0001
H12 0.598 3.104 2.443 0.0000 0.0000 0.0001
H13 0.493 -0.040 3.470 0.0001 -0.0002 0.0002
H14 0.670 1.851 -1.965 0.0000 0.0002 -0.0001
H15 -1.910 -1.737 -2.026 -0.1153 0.0199 -0.0289
H16 0.833 -2.584 -3.292 0.0019 -0.0001 0.0005
H17 -1.204 -3.900 1.647 -0.0002 -0.0001 -0.0003
H18 -0.348 -5.789 -0.601 0.0000 -0.0001 0.0000
H19 4.666 -0.392 -2.137 -0.0002 0.0000 0.0002
H20 4.693 1.937 0.249 0.0002 -0.0001 -0.0001
H21 3.483 -3.071 1.393 0.0000 0.0001 0.0000